Tautomeric equilibria (computed, gas phase, 298.15 K, machine-learned potential, ±0.03 eV):

tautomer A: tautomer B; ΔH (A to B) (eV); ΔG (A to B) (eV); B at equilibrium (%)
NC(=O)c1cccc(OC=C(O)O)c1: NC(=O)c1cccc(OCC(=O)O)c1; -1.016; -0.992; >99
N=C(O)c1cccc(OCC(=O)O)c1: NC(=O)c1cccc(OCC(=O)O)c1; -0.506; -0.516; >99
N=C(O)c1cccc(OC=C(O)O)c1: NC(=O)c1cccc(OCC(=O)O)c1; -1.509; -1.495; >99